Computed conformers (isolated molecules, atoms numbered as in the SMILES, hydrogens last, ±0.1 kcal/mol)

CN[C@]1(NB(O)O)C[C@@H](C(C)=O)S[C@](C)(F)N1

conformer,shape,energy above the lowest (kcal/mol)
1,C1-N2-C3-N4 75°; N2-C3-N4-B5 169°; C3-N4-B5-O6 175°; N4-B5-O6-H23 176°; N4-B5-O7-H24 -14°; N2 on C3 axial; N4 on C3 equatorial; C10 on C9 equatorial; C15 on C14 equatorial; F16 on C14 axial; hydrogen bond O7-H···N17 2.17 Å,0.00
2,C1-N2-C3-N4 -64°; N2-C3-N4-B5 -48°; C3-N4-B5-O6 -174°; N4-B5-O6-H23 178°; N4-B5-O7-H24 177°; N2 on C3 axial; N4 on C3 equatorial; C10 on C9 equatorial; C15 on C14 equatorial; F16 on C14 axial; hydrogen bond N2-H···O7 2.18 Å,3.28
3,C1-N2-C3-N4 -70°; N2-C3-N4-B5 170°; C3-N4-B5-O6 -8°; N4-B5-O6-H23 -180°; N4-B5-O7-H24 179°; N2 on C3 axial; N4 on C3 equatorial; C10 on C9 equatorial; C15 on C14 equatorial; F16 on C14 axial; hydrogen bond N17-H···O6 2.04 Å,3.34
4,C1-N2-C3-N4 -62°; N2-C3-N4-B5 -57°; C3-N4-B5-O6 -176°; N4-B5-O6-H23 -5°; N4-B5-O7-H24 178°; N2 on C3 axial; N4 on C3 equatorial; C10 on C9 equatorial; C15 on C14 equatorial; F16 on C14 axial,4.04
5,C1-N2-C3-N4 54°; N2-C3-N4-B5 -175°; C3-N4-B5-O6 -174°; N4-B5-O6-H23 -177°; N4-B5-O7-H24 -178°; N2 on C3 axial; N4 on C3 equatorial; C10 on C9 equatorial; C15 on C14 equatorial; F16 on C14 axial,7.55

CCc1cc2cncnc2cc1C(=O)[C@H]1CCC[C@H]1P(C)C

conformer,shape,energy above the lowest (kcal/mol)
1,C1-C2-C3-C4 -86°; C11-C12-C13-O14 138°; C12-C13-C15-C16 154°; C18-C19-P20-C21 -168°,0.00
2,C1-C2-C3-C4 -87°; C11-C12-C13-O14 144°; C12-C13-C15-C16 -177°; C18-C19-P20-C21 -70°,2.13
3,C1-C2-C3-C4 103°; C11-C12-C13-O14 161°; C12-C13-C15-C16 177°; C18-C19-P20-C21 -70°,3.28
4,C1-C2-C3-C4 -89°; C11-C12-C13-O14 154°; C12-C13-C15-C16 162°; C18-C19-P20-C21 31°,3.38
5,C1-C2-C3-C4 -105°; C11-C12-C13-O14 -166°; C12-C13-C15-C16 157°; C18-C19-P20-C21 -69°,3.49

CCc1cc2cncnc2cc1C(=O)[C@H]1CCC[C@@H]1P(C)C

conformer,shape,energy above the lowest (kcal/mol)
1,C1-C2-C3-C4 -7°; C11-C12-C13-O14 -130°; C12-C13-C15-C16 71°; C18-C19-P20-C21 70°,0.00
2,C1-C2-C3-C4 -108°; C11-C12-C13-O14 -138°; C12-C13-C15-C16 62°; C18-C19-P20-C21 -173°,0.43
3,C1-C2-C3-C4 -107°; C11-C12-C13-O14 -135°; C12-C13-C15-C16 110°; C18-C19-P20-C21 58°,0.78
4,C1-C2-C3-C4 -67°; C11-C12-C13-O14 -63°; C12-C13-C15-C16 166°; C18-C19-P20-C21 61°,0.94

FC(F)(F)O[C@H]1CC[C@H]2CCC[C@H]2S1

conformer,shape,energy above the lowest (kcal/mol)
1,F1-C2-O5-C6 -179°; C2-O5-C6-C7 119°; O5 on C6 equatorial; C10 on C9 axial; C12 on C13 equatorial,0.00
2,F1-C2-O5-C6 -58°; C2-O5-C6-C7 109°,1.77
3,F1-C2-O5-C6 -47°; C2-O5-C6-C7 -42°; O5 on C6 equatorial; C10 on C9 axial; C12 on C13 equatorial,2.68

FC(F)(F)O[C@H]1CC[C@H]2CCC[C@@H]2S1

conformer,shape,energy above the lowest (kcal/mol)
1,F1-C2-O5-C6 177°; C2-O5-C6-C7 135°; O5 on C6 axial; C10 on C9 equatorial; C12 on C13 equatorial,0.00
2,F1-C2-O5-C6 -171°; C2-O5-C6-C7 -52°; O5 on C6 axial; C10 on C9 equatorial; C12 on C13 equatorial,5.12
3,F1-C2-O5-C6 62°; C2-O5-C6-C7 112°,6.32
4,F1-C2-O5-C6 61°; C2-O5-C6-C7 113°,6.34

FC(F)(F)O[C@H]1CC[C@@H]2CCC[C@H]2S1

conformer,shape,energy above the lowest (kcal/mol)
1,F1-C2-O5-C6 -62°; C2-O5-C6-C7 124°; O5 on C6 equatorial; C10 on C9 equatorial; C12 on C13 equatorial,0.00
2,F1-C2-O5-C6 174°; C2-O5-C6-C7 142°,1.29
3,F1-C2-O5-C6 41°; C2-O5-C6-C7 72°; O5 on C6 equatorial; C10 on C9 equatorial; C12 on C13 equatorial,1.61
4,F1-C2-O5-C6 -46°; C2-O5-C6-C7 -43°; O5 on C6 equatorial; C10 on C9 equatorial; C12 on C13 equatorial,2.76
5,F1-C2-O5-C6 167°; C2-O5-C6-C7 -78°; O5 on C6 equatorial; C10 on C9 equatorial; C12 on C13 equatorial,3.18